One bond to hydrogen stretched or pressed, calculated positions (Å) and forces (eV/Å, ±0.009). Atoms in the order of the SMILES, hydrogens last

molecule                           bond     relaxed length (Å)  length (Å)  force on H, away from its neighbour (eV/Å)  energy above the relaxed shape (eV)
CP(C)CSSCc1ccc([N+](=O)[O-])cc1    C10–H28  1.079               0.993       3.959                                       0.157
CS(=O)(=O)C[C@@H](F)C(=O)O         C5–H14   1.090               1.003       3.702                                       0.147
CC(C)(C)C(=O)/C=C/CO               C4–H17   1.090               0.960       6.346                                       0.364
CC(=O)N/C=C\N(C)CF                 C8–H18   1.089               1.198       -2.663                                      0.162
O=C1N[C@@H](c2ccc(Cl)cc2)[C@H]1CO  C12–H21  1.089               1.306       -3.957                                      0.528
C[Si](C)(C)[C@@H]1CC[C@H]1CCO      C6–H22   1.090               1.199       -2.565                                      0.154
C=CC(O)(O)COC(C)=O                 C9–H19   1.087               1.196       -2.690                                      0.162

**CP(C)CSSCc1ccc([N+](=O)[O-])cc1**

30
positions, forces
C 0.399 -1.021 -2.503 0.004 0.021 0.002
P -1.398 -1.119 -2.140 -0.019 -0.014 -0.007
C -1.696 -2.904 -2.457 0.039 0.003 0.007
C -1.395 -1.070 -0.295 -0.002 0.007 0.015
S -0.381 -2.352 0.504 0.006 -0.001 -0.010
S -0.628 -1.980 2.485 0.000 -0.002 0.012
C 0.767 -0.861 2.876 -0.009 0.013 0.021
C 0.752 0.382 2.048 0.027 -0.032 -0.004
C -0.149 1.413 2.327 0.049 -0.052 -0.023
C -0.217 2.534 1.517 2.450 -2.796 -0.767
C 0.626 2.607 0.416 0.030 -0.084 0.027
N 0.552 3.784 -0.457 0.025 0.005 -0.006
O 1.257 3.793 -1.456 0.001 -0.002 -0.005
O -0.208 4.684 -0.131 -0.021 -0.025 0.029
C 1.537 1.608 0.115 0.026 0.030 -0.049
C 1.595 0.494 0.942 -0.018 0.007 0.027
H 0.764 -0.030 -2.233 0.002 -0.007 -0.005
H 0.985 -1.775 -1.978 0.003 -0.009 0.006
H 0.537 -1.147 -3.576 0.002 0.000 -0.001
H -0.947 -3.553 -2.002 -0.018 0.008 -0.002
H -2.679 -3.181 -2.079 -0.015 -0.001 0.005
H -1.694 -3.063 -3.534 -0.003 -0.002 -0.011
H -1.037 -0.086 0.008 0.003 -0.004 -0.003
H -2.422 -1.182 0.049 -0.005 -0.004 -0.003
H 0.632 -0.639 3.936 0.005 -0.007 -0.025
H 1.696 -1.412 2.748 -0.003 0.005 0.001
H -0.812 1.325 3.177 -0.008 0.008 0.003
H -0.852 3.275 1.700 -2.536 2.946 0.750
H 2.178 1.713 -0.746 -0.013 -0.010 0.018
H 2.293 -0.302 0.721 -0.003 0.000 0.001

**CS(=O)(=O)C[C@@H](F)C(=O)O**

17
positions, forces
C -0.878 0.154 2.314 -0.033 -0.008 -0.012
S -0.751 1.313 0.990 0.066 0.038 -0.022
O 0.458 2.063 1.163 -0.004 0.009 0.022
O -2.012 1.980 0.864 -0.012 -0.005 0.004
C -0.551 0.327 -0.482 2.540 2.424 0.104
C 0.824 -0.290 -0.608 0.024 0.064 0.001
F 0.968 -1.312 0.306 -0.016 -0.004 0.000
C 1.049 -0.792 -2.024 0.031 -0.026 0.037
O 0.800 -0.122 -2.988 -0.023 0.034 -0.047
O 1.573 -2.018 -2.067 0.005 -0.021 0.023
H -1.747 -0.478 2.152 0.016 0.012 0.000
H 0.035 -0.429 2.375 0.012 -0.003 -0.004
H -1.013 0.759 3.207 -0.001 0.000 0.005
H -1.274 -0.368 -0.508 -2.668 -2.565 -0.090
H -0.709 1.036 -1.294 0.047 0.046 0.002
H 1.586 0.462 -0.397 0.016 0.002 -0.007
H 1.705 -2.227 -3.001 -0.002 0.002 -0.017

**CC(C)(C)C(=O)/C=C/CO**

24
positions, forces
C -0.237 2.825 0.292 0.000 0.000 -0.002
C 0.029 1.353 0.576 -0.039 -0.045 0.093
C -0.833 0.889 1.754 -0.030 0.001 -0.002
C 1.512 1.147 0.905 -3.455 -1.642 4.660
C -0.319 0.523 -0.658 -0.003 0.010 -0.012
O -0.743 1.037 -1.675 0.006 -0.017 0.025
C -0.101 -0.949 -0.575 0.008 0.008 0.009
C -0.231 -1.713 -1.662 0.000 0.019 -0.041
C -0.017 -3.190 -1.698 -0.009 -0.023 0.009
O 0.223 -3.777 -0.436 -0.006 0.005 0.003
H -1.283 2.990 0.044 -0.001 0.006 -0.005
H 0.012 3.417 1.173 0.002 -0.003 -0.007
H 0.361 3.176 -0.547 0.000 0.006 0.001
H -0.611 1.504 2.627 0.002 0.000 -0.011
H -1.894 0.994 1.527 -0.008 0.005 0.004
H -0.639 -0.148 2.022 0.002 -0.002 -0.007
H 2.066 1.405 0.165 3.643 1.725 -4.902
H 1.735 0.110 1.153 -0.056 -0.016 0.083
H 1.781 1.763 1.763 -0.063 -0.033 0.092
H 0.202 -1.390 0.364 -0.002 0.003 -0.008
H -0.508 -1.234 -2.596 0.005 -0.015 0.020
H -0.868 -3.665 -2.197 -0.001 0.009 0.000
H 0.862 -3.411 -2.306 -0.005 0.003 0.002
H -0.575 -3.687 0.089 0.011 -0.003 -0.004

**CC(=O)N/C=C\N(C)CF**

21
positions, forces
C 1.132 2.364 -2.205 0.004 0.001 0.011
C -0.208 1.922 -1.675 0.015 0.021 -0.011
O -1.250 2.447 -2.017 -0.011 -0.009 0.002
N -0.160 0.891 -0.773 0.023 -0.004 0.004
C -1.304 0.455 -0.111 0.020 -0.021 0.021
C -1.398 -0.574 0.742 -0.042 0.010 0.028
N -0.413 -1.513 1.106 0.077 -0.084 0.040
C -0.221 -1.720 2.530 1.221 -2.006 0.288
C 0.641 -1.814 0.260 0.030 -0.007 -0.045
F 1.728 -0.866 0.333 -0.008 -0.002 0.006
H 1.937 1.679 -1.948 -0.003 0.002 0.000
H 1.063 2.462 -3.285 -0.001 -0.002 -0.008
H 1.358 3.347 -1.795 -0.004 -0.006 0.000
H 0.740 0.536 -0.490 -0.016 0.006 -0.006
H -2.184 1.031 -0.349 -0.009 -0.001 -0.003
H -2.354 -0.739 1.220 0.005 -0.001 -0.005
H -1.192 -1.833 3.009 0.037 -0.075 0.003
H 0.408 -2.725 2.701 -1.399 2.237 -0.362
H 0.306 -0.890 3.004 0.079 -0.071 0.018
H 0.321 -1.800 -0.778 -0.001 0.009 0.017
H 1.105 -2.756 0.536 -0.016 0.002 0.003

**O=C1N[C@@H](c2ccc(Cl)cc2)[C@H]1CO**

24
positions, forces
O 1.953 -2.296 -2.217 0.008 -0.006 0.021
C 1.008 -1.640 -1.858 -0.014 0.030 -0.200
N -0.165 -1.949 -1.229 0.037 0.051 0.000
C -0.644 -0.570 -1.120 -0.110 0.052 -0.097
C -0.870 -0.054 0.273 0.000 0.025 -0.007
C -1.664 1.078 0.455 0.010 -0.022 0.009
C -1.868 1.614 1.720 0.014 -0.013 0.003
C -1.275 1.000 2.815 0.022 -0.034 -0.016
Cl -1.530 1.648 4.398 -0.003 0.011 0.011
C -0.485 -0.132 2.660 -0.018 0.022 0.035
C -0.286 -0.652 1.387 0.001 -0.014 0.003
C 0.674 -0.145 -1.851 -0.564 1.261 -3.151
C 1.715 0.679 -1.121 -0.011 0.121 -0.257
O 2.917 0.696 -1.866 0.001 0.011 0.065
H -0.562 -2.829 -0.940 0.015 0.016 0.004
H -1.529 -0.381 -1.729 0.019 -0.006 0.016
H -2.134 1.546 -0.400 -0.005 0.010 -0.019
H -2.485 2.489 1.861 -0.005 0.009 0.000
H -0.037 -0.597 3.526 -0.004 0.007 -0.017
H 0.328 -1.533 1.264 0.003 0.003 -0.004
H 0.475 0.335 -3.049 0.633 -1.474 3.617
H 1.392 1.713 -1.015 0.009 -0.014 0.007
H 1.879 0.278 -0.116 -0.032 -0.045 -0.011
H 3.158 -0.219 -2.049 -0.005 -0.004 -0.012

**C[Si](C)(C)[C@@H]1CC[C@H]1CCO**

31
positions, forces
C 0.877 2.385 -0.177 0.012 0.009 0.031
Si -0.178 1.226 0.843 0.015 0.002 0.016
C -1.626 2.178 1.550 0.001 0.000 0.026
C 0.860 0.529 2.233 -0.018 -0.041 -0.006
C -0.889 -0.194 -0.157 0.010 -0.035 0.092
C -1.894 -1.126 0.588 0.543 -0.119 2.209
C -1.303 -2.326 -0.177 0.040 -0.013 0.101
C -0.057 -1.472 -0.487 0.019 -0.011 -0.011
C 0.568 -1.600 -1.860 -0.017 0.005 0.023
C 1.572 -0.503 -2.164 0.025 -0.017 -0.020
O 2.609 -0.416 -1.194 -0.012 0.007 -0.005
H 0.348 2.742 -1.062 -0.009 0.009 -0.013
H 1.149 3.260 0.418 -0.007 -0.017 -0.016
H 1.799 1.899 -0.496 -0.001 -0.002 -0.001
H -2.259 1.535 2.165 0.004 0.002 -0.006
H -2.248 2.596 0.757 -0.008 0.007 -0.012
H -1.286 3.006 2.175 -0.003 -0.008 -0.008
H 1.738 0.018 1.835 0.001 0.006 -0.002
H 1.209 1.327 2.890 0.008 0.024 0.011
H 0.301 -0.181 2.845 0.013 0.014 -0.013
H -1.358 0.172 -1.077 -0.029 0.002 -0.008
H -1.650 -1.191 1.760 -0.548 0.139 -2.502
H -2.954 -0.917 0.464 -0.001 -0.001 0.108
H -1.866 -2.524 -1.091 -0.023 0.014 0.005
H -1.164 -3.262 0.363 -0.002 0.012 -0.015
H 0.704 -1.624 0.281 -0.006 0.002 0.006
H -0.218 -1.561 -2.621 0.004 0.002 -0.005
H 1.051 -2.578 -1.958 -0.003 -0.001 0.002
H 1.994 -0.638 -3.164 -0.005 0.000 0.011
H 1.078 0.466 -2.144 -0.006 0.016 0.004
H 3.118 -1.228 -1.228 0.002 -0.006 -0.001

**C=CC(O)(O)COC(C)=O**

20
positions, forces
C -0.847 2.495 0.400 -0.023 0.018 0.028
C -0.342 1.602 1.246 -0.011 0.000 0.003
C 0.788 0.666 0.921 0.000 0.001 0.006
O 1.288 0.990 -0.339 -0.007 0.003 0.006
O 1.788 0.753 1.919 0.005 0.017 -0.010
C 0.365 -0.799 1.013 0.009 0.005 -0.006
O -0.587 -1.143 0.007 0.006 -0.009 0.007
C -0.089 -1.563 -1.169 -0.130 0.111 0.038
C -1.188 -1.956 -2.104 -1.532 1.816 -0.284
O 1.091 -1.617 -1.417 0.046 -0.025 -0.033
H -1.650 3.151 0.706 0.019 -0.012 -0.009
H -0.463 2.586 -0.604 0.007 -0.004 -0.016
H -0.724 1.510 2.256 0.003 -0.003 -0.010
H 1.738 0.215 -0.694 0.007 -0.001 -0.008
H 2.092 1.665 1.929 -0.002 -0.013 0.005
H 1.251 -1.426 0.926 0.001 -0.006 0.000
H -0.124 -0.978 1.964 -0.003 -0.005 0.012
H -1.738 -2.797 -1.684 -0.066 0.073 -0.004
H -1.954 -1.045 -2.226 1.730 -2.041 0.279
H -0.766 -2.228 -3.064 -0.059 0.075 -0.004